**Reaction enthalpies from bond strengths, computed (gas phase, 298.15 K, bond dissociation enthalpies in kJ/mol, from a machine-learned potential, ±2 kJ/mol)**

CC(=O)Nc1nc(C)co1 + [H][H] -> Cc1coc(N)n1 + CC=O
Broken: N-C in CC(=O)Nc1nc(C)co1 323.7, H-H in [H][H] 435.4
Formed: N-H in Cc1coc(N)n1 367.2, C-H in CC=O 372.9
ΔH = 759.1 - 740.1 = 19.0 kJ/mol